Isomers (calculated, isolated molecules, 298.15 K)

C13H21NOSi (±3 kJ/mol):

isomer	enthalpy above the lowest of these (kJ/mol)
Cc1ccc(COC(=N)C[Si](C)(C)C)cc1	0
C[Si](C)(C)CC(=N)OCCc1ccccc1	5

C9H15NO2 (±0.9 kJ/mol):

isomer	enthalpy above the lowest of these (kJ/mol)
C=C[C@H](CC)N/C=C\C(=O)OC	0
C=C[C@H](CC)N/C=C/C(=O)OC	16